## Bonds broken and formed (computed, gas phase, 298.15 K, bond dissociation enthalpies in kcal/mol, machine-learned potential, ±0.5 kcal/mol)

NCC(N)CCC(=O)O + chlorine, ClCl -> NCl + NCC(Cl)CCC(=O)O; broken N-C in NCC(N)CCC(=O)O 88.0, Cl-Cl in chlorine, ClCl 57.8; formed N-Cl in NCl 61.3, C-Cl in NCC(Cl)CCC(=O)O 87.0; ΔH 145.8 - 148.3 = -2.5 kcal/mol